Computed geometry and vibrations (isolated molecules, Å, at the energy minimum)

C=CCC/C(CO)=N\C, C7H13NO:

22
C=CCC/C(CO)=N\C
H 0.402 1.328 -0.317
H -0.987 -1.318 -0.963
H 3.040 0.378 1.619
O -0.845 -1.105 3.265
H -1.138 1.560 -3.895
C -0.910 1.275 -2.879
H -0.932 2.056 -2.133
C -0.288 -0.514 -1.211
C -0.007 -0.098 1.236
H 2.217 0.412 0.049
H 2.813 -1.113 0.725
H 0.697 -0.988 -1.243
N 1.129 -0.414 1.707
H -1.720 0.506 2.332
H 0.123 -1.147 3.234
H -0.615 -0.728 -3.369
H -1.897 -1.035 1.502
C -0.619 0.011 -2.575
C 2.349 -0.158 0.970
H -1.299 0.992 -0.050
C -1.201 -0.430 2.095
C -0.310 0.532 -0.098

Vibrational wavenumbers, cm⁻¹: 56, 62, 95, 126, 178, 187, 211, 251, 272, 355, 456, 495, 536, 560, 571, 675, 779, 828, 921, 934, 994, 1003, 1025, 1027, 1101, 1120, 1124, 1135, 1154, 1177, 1252, 1264, 1302, 1317, 1330, 1348, 1402, 1441, 1458, 1479, 1482, 1492, 1504, 1507, 1524, 1694, 1740, 2992, 3016, 3024, 3028, 3048, 3055, 3097, 3104, 3116, 3149, 3159, 3243, 3647
Zero-point energy: 5.246 eV
Entropy at 298.15 K (vibrations below 60 cm^-1 counted as 60): 425.6 J/(mol K)
Rotational constants (GHz): 2.624, 0.840, 0.697

CCOc1cc(CNc2coc(C(C)=O)c2C=O)c(S)cc1F, C16H16FNO4S:

39
CCOc1cc(CNc2coc(C(C)=O)c2C=O)c(S)cc1F
O -4.498 -1.356 0.617
H -3.203 0.032 -0.231
H 0.620 -0.472 0.602
H 3.646 2.403 -3.924
C -1.400 -3.920 2.589
H 1.999 1.808 -3.713
H 0.948 0.638 -1.917
C 3.458 0.942 -2.367
H 0.697 4.252 1.419
H 2.910 0.027 -2.133
C 0.904 1.436 -1.190
H -4.111 -2.980 1.758
C -0.428 2.777 0.309
F 3.038 3.809 0.471
H -2.527 2.118 1.050
N -2.236 0.256 -0.036
C -0.275 -1.012 0.842
H 3.211 0.786 -4.491
O 3.309 1.885 -1.308
H -0.303 -5.429 3.590
C -1.550 0.979 -1.098
C -0.340 1.749 -0.632
C -2.298 -1.881 1.237
C -1.330 -2.670 1.813
H -2.278 1.680 -1.510
S -1.951 3.330 1.014
C 3.049 1.521 -3.704
H -1.241 0.301 -1.902
C -1.605 -0.792 0.605
O -2.477 -4.436 2.814
O -0.110 -2.153 1.577
H 0.391 -3.795 3.746
H 0.576 -4.666 2.236
C 1.938 3.142 0.105
C -3.742 -2.103 1.215
C -0.100 -4.497 3.073
C 0.731 3.466 0.679
H 4.518 0.702 -2.362
C 2.062 2.122 -0.841

Vibrational wavenumbers, cm⁻¹: 15, 20, 32, 42, 55, 79, 85, 105, 112, 114, 140, 170, 178, 184, 196, 225, 239, 252, 261, 279, 291, 320, 343, 360, 384, 388, 406, 422, 454, 470, 479, 537, 546, 585, 601, 618, 623, 648, 683, 696, 708, 721, 734, 747, 777, 804, 838, 847, 869, 895, 911, 932, 951, 1002, 1012, 1031, 1034, 1046, 1087, 1102, 1123, 1128, 1186, 1194, 1204, 1224, 1234, 1261, 1276, 1289, 1315, 1320, 1354, 1355, 1371, 1395, 1401, 1407, 1419, 1425, 1445, 1471, 1480, 1487, 1494, 1511, 1528, 1531, 1549, 1582, 1624, 1648, 1657, 1719, 1740, 2645, 2998, 3043, 3050, 3052, 3055, 3074, 3115, 3127, 3130, 3141, 3173, 3197, 3205, 3303, 3543
Zero-point energy: 8.052 eV
Entropy at 298.15 K (vibrations below 60 cm^-1 counted as 60): 661.8 J/(mol K)
Rotational constants (GHz): 0.341, 0.130, 0.112

CN[C@@]12CC[C@@H]([Si](C)(C)C)[C@@H]1[C@@H](Br)COC2, C12H24BrNOSi:

40
CN[C@@]12CC[C@@H]([Si](C)(C)C)[C@@H]1[C@@H](Br)COC2
H 3.337 0.674 0.530
O -1.093 -3.419 0.555
H -1.117 -2.251 2.251
Si 1.416 1.710 -0.665
H -3.357 0.616 1.117
C 1.277 2.774 -2.199
H 3.649 0.756 -1.199
C -1.531 -2.257 1.232
H 0.913 2.127 1.734
H -2.905 -0.462 -0.663
C 0.433 0.141 -1.014
C -1.134 -0.955 0.533
H -0.299 2.881 0.708
Br 2.710 -2.408 -0.611
H -0.669 0.140 2.177
H -2.652 1.293 2.572
C 0.317 -3.443 0.477
C 0.768 -2.309 -0.417
H -3.070 -0.423 2.518
C -2.667 0.412 1.934
H 1.653 2.246 -3.077
C -1.039 0.420 -1.428
H 0.386 -2.472 -1.422
H 1.853 3.694 -2.091
H -1.383 1.376 -1.030
H 0.953 -0.313 -1.866
C 0.766 2.671 0.801
C 3.212 1.296 -0.358
H 0.762 -3.344 1.474
H -1.153 0.457 -2.511
N -1.324 0.203 1.408
H 0.601 -4.405 0.058
H 0.976 -0.708 0.974
H 1.301 3.620 0.879
H -1.803 -1.618 -1.392
H -2.614 -2.340 1.304
H 3.788 2.211 -0.208
C -1.852 -0.707 -0.792
H 0.240 3.052 -2.396
C 0.353 -0.936 0.101

Vibrational wavenumbers, cm⁻¹: 24, 51, 66, 69, 104, 129, 142, 156, 165, 178, 183, 189, 195, 202, 209, 226, 249, 280, 295, 301, 335, 376, 389, 420, 443, 493, 536, 573, 632, 640, 675, 697, 699, 719, 753, 764, 779, 790, 806, 857, 860, 878, 890, 910, 938, 943, 974, 986, 1012, 1048, 1075, 1090, 1114, 1128, 1144, 1151, 1163, 1172, 1187, 1214, 1231, 1237, 1260, 1273, 1285, 1286, 1288, 1295, 1308, 1322, 1342, 1348, 1360, 1380, 1387, 1414, 1449, 1456, 1457, 1458, 1466, 1470, 1474, 1489, 1494, 1498, 1504, 1507, 1516, 1531, 2962, 2994, 2996, 3000, 3009, 3024, 3025, 3027, 3047, 3055, 3085, 3096, 3102, 3103, 3104, 3105, 3107, 3108, 3108, 3113, 3122, 3126, 3126, 3514
Zero-point energy: 9.454 eV
Entropy at 298.15 K (vibrations below 60 cm^-1 counted as 60): 593.8 J/(mol K)
Rotational constants (GHz): 0.395, 0.359, 0.221

CN[C@@]12CC[C@@H]([Si](C)(C)C)[C@@H]1[C@H](Br)COC2, C12H24BrNOSi:

40
CN[C@@]12CC[C@@H]([Si](C)(C)C)[C@@H]1[C@H](Br)COC2
H -2.191 -3.199 -1.626
H -1.662 -0.830 3.910
H 0.280 -0.875 0.912
H 0.044 2.485 -0.743
H -2.235 2.047 0.627
H 1.580 2.462 1.111
C -2.862 -0.297 -0.347
H 1.802 0.890 1.883
C -1.342 1.425 0.557
C 2.643 1.848 -1.929
C -1.152 -0.623 2.971
C 2.156 1.536 1.078
H -0.408 -1.413 2.809
H -0.618 0.319 3.092
H 3.284 -1.289 -1.490
H 2.057 2.767 -1.967
H -0.904 -2.798 0.393
H 3.685 2.127 -1.759
C 3.219 -0.776 -0.531
N -2.148 -0.497 1.920
C -0.583 1.592 -0.758
Si 2.054 0.682 -0.589
C -0.393 -0.741 0.061
C -1.692 -0.060 0.607
Br 0.729 -2.988 -1.431
C -0.734 -2.134 -0.453
H -0.698 1.676 1.401
C -1.958 -2.175 -1.345
O -3.065 -1.670 -0.626
H -3.771 0.068 0.127
H -2.654 -1.367 1.818
H 2.932 -1.512 0.220
H 4.214 -0.405 -0.275
H 3.195 1.788 1.298
H -1.791 -1.587 -2.255
H -1.277 1.726 -1.588
C 0.236 0.276 -0.929
H -2.707 0.239 -1.288
H 0.150 -0.090 -1.956
H 2.585 1.373 -2.909

Vibrational wavenumbers, cm⁻¹: 31, 53, 75, 97, 110, 130, 142, 161, 174, 184, 192, 200, 218, 224, 231, 240, 248, 273, 294, 321, 331, 350, 377, 479, 494, 525, 546, 579, 624, 637, 679, 689, 698, 706, 742, 765, 771, 773, 822, 849, 858, 862, 881, 916, 930, 936, 953, 994, 1015, 1037, 1055, 1070, 1093, 1137, 1141, 1151, 1158, 1172, 1199, 1215, 1221, 1241, 1255, 1270, 1287, 1288, 1292, 1296, 1322, 1331, 1337, 1360, 1369, 1380, 1405, 1420, 1456, 1457, 1459, 1461, 1470, 1472, 1476, 1491, 1496, 1503, 1505, 1507, 1528, 1536, 2978, 3001, 3022, 3026, 3026, 3028, 3032, 3039, 3050, 3056, 3081, 3082, 3091, 3099, 3104, 3105, 3107, 3111, 3113, 3114, 3123, 3127, 3127, 3524
Zero-point energy: 9.476 eV
Entropy at 298.15 K (vibrations below 60 cm^-1 counted as 60): 583.5 J/(mol K)
Rotational constants (GHz): 0.398, 0.365, 0.243